**Isomers (computed, gas phase, 298.15 K)**

**C5H8N2O2 (±0.8 kJ/mol)**

isomer: relative enthalpy (kJ/mol)
- N[C@@H]1NC(=O)[C@@H]1[C@H]1CO1: 10
- N[C@@H]1NC(=O)[C@H]1[C@@H]1CO1: 6
- N[C@@H]1NC(=O)[C@H]1[C@H]1CO1: 3
- N[C@@H]1NC(=O)[C@@H]1[C@@H]1CO1: 0

**C5H10BNO3 (±1.9 kJ/mol)**

- C=C(C)/C(CB(O)O)=N/O: 148
- C/N=C(\CB(O)O)[C@@H]1CO1: 141
- COC(=O)CBNC(C)=O: 130
- C=C(CO/C=C\N)B(O)O: 130
- C#CC[C@@](N)(O)CB(O)O: 111
- C=C[C@@H](O)N/C=C\B(O)O: 87
- CC(=O)N[C@@H]1C[C@@H]1B(O)O: 9
- CC[C@@](O)(C#N)CB(O)O: 0